## Calculated reaction enthalpies from bond strengths (isolated molecules, 298.15 K, bond dissociation enthalpies in kcal/mol, from a machine-learned potential, ±0.6 kcal/mol)

C=CC(SC=CCCO)C(=O)O + Cl → C=CC(SC=CCC(O)Cl)C(=O)O + [H][H]; broken C-H in C=CC(SC=CCCO)C(=O)O 95.9, Cl-H in Cl 103.0; formed C-Cl in C=CC(SC=CCC(O)Cl)C(=O)O 84.9, H-H in [H][H] 104.1; ΔH 198.9 - 189.0 = 9.9 kcal/mol